Isomers of C7H13F3O3, computed (gas phase, 298.15 K, ±2 kJ/mol)

| isomer | enthalpy above the lowest of these (kJ/mol) |
| --- | --- |
| CC(C)[C@H](O)[C@H](O)COC(F)(F)F | 0.0 |
| CC(C)COCOCOC(F)(F)F | 58.2 |